**Conformers, calculated (isolated molecules, atoms numbered as in the SMILES, hydrogens last, from a machine-learned potential, ±0.1 kcal/mol)**

COC(=O)CO[C@@H]1C[C@@H]([C@@H](O)[C@H]2CNCN2)SCC[C@@H]1[N+](=O)[O-]:

conformer,shape,energy above the lowest (kcal/mol)
1,C1-O2-C3-O4 3°; O2-C3-C5-O6 162°; C3-C5-O6-C7 -95°; C5-O6-C7-C8 -132°; C8-C9-C10-O11 56°; hydrogen bond O11-H···N16 1.98 Å,0.00
2,C1-O2-C3-O4 -1°; O2-C3-C5-O6 -5°; C3-C5-O6-C7 87°; C5-O6-C7-C8 -119°; C8-C9-C10-O11 -171°,1.05
3,C1-O2-C3-O4 1°; O2-C3-C5-O6 -177°; C3-C5-O6-C7 90°; C5-O6-C7-C8 -93°; C8-C9-C10-O11 -51°; hydrogen bond O11-H···O4 2.06 Å,1.81
4,C1-O2-C3-O4 -1°; O2-C3-C5-O6 -18°; C3-C5-O6-C7 80°; C5-O6-C7-C8 -130°; C8-C9-C10-O11 -173°,4.24
5,C1-O2-C3-O4 2°; O2-C3-C5-O6 164°; C3-C5-O6-C7 -96°; C5-O6-C7-C8 -132°; C8-C9-C10-O11 83°,5.68

COC(=O)CO[C@@H]1C[C@H]([C@@H](O)[C@@H]2CNCN2)SCC[C@@H]1[N+](=O)[O-]:

conformer,shape,energy above the lowest (kcal/mol)
1,C1-O2-C3-O4 0°; O2-C3-C5-O6 175°; C3-C5-O6-C7 147°; C5-O6-C7-C8 -130°; C8-C9-C10-O11 -79°; hydrogen bond O11-H···O4 2.03 Å; hydrogen bond O11-H···O6 2.21 Å,0.00
2,C1-O2-C3-O4 0°; O2-C3-C5-O6 -175°; C3-C5-O6-C7 -74°; C5-O6-C7-C8 -86°; C8-C9-C10-O11 163°; hydrogen bond O11-H···N14 1.99 Å,2.70
3,C1-O2-C3-O4 1°; O2-C3-C5-O6 178°; C3-C5-O6-C7 164°; C5-O6-C7-C8 -167°; C8-C9-C10-O11 -69°,3.17
4,C1-O2-C3-O4 0°; O2-C3-C5-O6 5°; C3-C5-O6-C7 73°; C5-O6-C7-C8 -146°; C8-C9-C10-O11 55°; hydrogen bond N16-H···O11 2.23 Å,3.51